Computed reaction enthalpies from bond strengths (gas phase, 298.15 K, bond dissociation enthalpies in kcal/mol, ±0.5 kcal/mol):

CC#CCC=CC(N)=O + hydrogen bromide (Br) -> NC(=O)C=CBr + CC#CC: ΔH 7.0 kcal/mol
  broken: C-C in CC#CCC=CC(N)=O 90.3, Br-H in hydrogen bromide (Br) 87.2
  formed: C-Br in NC(=O)C=CBr 79.7, C-H in CC#CC 90.8

CCC(N)CN + ammonia (N) -> CCC(N)N + methylamine (CN): ΔH 7.9 kcal/mol
  broken: C-C in CCC(N)CN 76.6, N-H in ammonia (N) 107.2
  formed: C-N in CCC(N)N 83.2, C-H in methylamine (CN) 92.7

COCCON=O + hydrogen chloride (Cl) -> O=NOCCCl + methanol (CO): ΔH 0.0 kcal/mol
  broken: C-O in COCCON=O 86.2, Cl-H in hydrogen chloride (Cl) 103.0
  formed: C-Cl in O=NOCCCl 84.5, O-H in methanol (CO) 104.7